## Heats of reaction (calculated, gas phase, 298.15 K, ±3 kJ/mol)

reaction: heat of reaction (kJ/mol)
CSc1cccnc1[N+](=O)[O-] + 3 hydrogen ([H][H]) -> CSc1cccnc1N + 2 water (O): -514.3
CSc1cccnc1[N+](=O)[O-] + hydrogen peroxide (OO) -> CS(=O)c1cccnc1[N+](=O)[O-] + water (O): -218.6
CSc1ncccc1-c1ccccc1 + chlorine (ClCl) -> CSc1nc(Cl)ccc1-c1ccccc1 + hydrogen chloride (Cl): -129.6
CSc1ncccc1-c1ccccc1 + hydrogen peroxide (OO) -> CS(=O)c1ncccc1-c1ccccc1 + water (O): -189.3
CSc1ncccc1C=O + hydrogen peroxide (OO) -> CS(=O)c1ncccc1C=O + water (O): -190.6
CSc1ncccc1C=O + water (O) -> CSc1ncccc1C(O)O: -18.3
CSc1ncccc1NC(C)=O + nitric acid (O[N+](=O)[O-]) -> CSc1nc([N+](=O)[O-])ccc1NC(C)=O + water (O): -125.0
CSc1ncccc1NC(C)=O + methane (C) -> ethane (CC) + CSc1ncccc1NC=O: 37.9
CSc1ncccc1S(C)(=O)=O + chlorine (ClCl) -> CS(=O)(=O)c1cccnc1SCCl + hydrogen chloride (Cl): -110.6
CSc1ncccc1S(C)(=O)=O + nitric acid (O[N+](=O)[O-]) -> CSc1nccc([N+](=O)[O-])c1S(C)(=O)=O + water (O): -79.4
Cc1cccnc1-c1ccccc1 + chlorine (ClCl) -> ClCc1cccnc1-c1ccccc1 + hydrogen chloride (Cl): -115.2
Cc1cccnc1-c1ccccc1 + nitric acid (O[N+](=O)[O-]) -> Cc1cccnc1-c1ccc([N+](=O)[O-])cc1 + water (O): -129.2
Cc1cccnc1Br + chlorine (ClCl) -> Cc1ccc(Cl)nc1Br + hydrogen chloride (Cl): -125.0
Cc1cccnc1Br + hydrogen chloride (Cl) -> Cc1cccnc1Cl + hydrogen bromide (Br): 2.2
Cc1cccnc1C#N + nitric acid (O[N+](=O)[O-]) -> Cc1c([N+](=O)[O-])ccnc1C#N + water (O): -99.7
Cc1cccnc1C#N + chlorine (ClCl) -> Cc1ccc(Cl)nc1C#N + hydrogen chloride (Cl): -123.4
Cc1cccnc1C(=O)O + chlorine (ClCl) -> Cc1ccc(Cl)nc1C(=O)O + hydrogen chloride (Cl): -123.9
Cc1cccnc1C(=O)O + chlorine (ClCl) -> O=C(O)c1ncccc1CCl + hydrogen chloride (Cl): -110.2
Cc1cccnc1C(N)=O + methane (C) -> Cc1cccnc1C + formamide (NC=O): 39.9
Cc1cccnc1C(N)=O + chlorine (ClCl) -> NC(=O)c1ncccc1CCl + hydrogen chloride (Cl): -113.1
Cc1cccnc1CO + nitric acid (O[N+](=O)[O-]) -> Cc1c([N+](=O)[O-])ccnc1CO + water (O): -105.5
Cc1cccnc1CO + methane (C) -> methanol (CO) + Cc1cccnc1C: 30.2
Cc1cccnc1O + nitric acid (O[N+](=O)[O-]) -> Cc1ccc([N+](=O)[O-])nc1O + water (O): -121.5
Cc1cccnc1O + nitric acid (O[N+](=O)[O-]) -> Cc1c([N+](=O)[O-])ccnc1O + water (O): -107.2